# Conformers of O=C(N[C@@H]1CCN[C@@H]2NCCC[C@@H]2C1)c1cnoc1, calculated (gas phase, atoms numbered as in the SMILES, hydrogens last, from a machine-learned potential, ±0.004 eV)

conformer: shape | energy above the lowest (eV)
- 1: O1-C2-N3-C4 7°; C2-N3-C4-C5 -155°; O1-C2-C15-C16 177°; N7 on C8 equatorial; C14 on C13 axial | 0.000
- 2: O1-C2-N3-C4 -3°; C2-N3-C4-C5 60°; O1-C2-C15-C16 -177°; N7 on C8 equatorial; C14 on C13 axial | 0.045
- 3: O1-C2-N3-C4 -7°; C2-N3-C4-C5 -87°; O1-C2-C15-C16 -178° | 0.069
- 4: O1-C2-N3-C4 -5°; C2-N3-C4-C5 -161°; O1-C2-C15-C16 -171°; N7 on C8 axial; C14 on C13 equatorial | 0.078
- 5: O1-C2-N3-C4 -7°; C2-N3-C4-C5 -83°; O1-C2-C15-C16 10° | 0.080